**Calculated enthalpies of isomers (isolated molecules, 298.15 K)**

**C6H10ClFO2S (±0.2 kcal/mol)**

{"isomer": "CS[C@H]1[C@@H](CCO)O[C@@]1(F)Cl", "relative_enthalpy_kcal_per_mol": 0.3}
{"isomer": "CS[C@H]1[C@H](CCO)O[C@@]1(F)Cl", "relative_enthalpy_kcal_per_mol": 0.0}
{"isomer": "CS[C@H]1[C@@H](CCO)O[C@]1(F)Cl", "relative_enthalpy_kcal_per_mol": 0.6}
{"isomer": "CS[C@H]1[C@H](CCO)O[C@]1(F)Cl", "relative_enthalpy_kcal_per_mol": 0.1}

**C9H17O2P (±0.2 kcal/mol)**

{"isomer": "C=C(CO/C=C\\COC)P(C)C", "relative_enthalpy_kcal_per_mol": 0.8}
{"isomer": "C=C(CO/C=C/COC)P(C)C", "relative_enthalpy_kcal_per_mol": 0.0}

**C13H24N2O3 (±0.3 kcal/mol)**

{"isomer": "COC(=O)[C@H]1CC[C@H]2CC[C@@](CN)(NO)C[C@H]2C1", "relative_enthalpy_kcal_per_mol": 0.0}
{"isomer": "COC(=O)[C@H]1CC[C@H]2CC[C@@](CN)(NO)C[C@@H]2C1", "relative_enthalpy_kcal_per_mol": 1.3}
{"isomer": "COC(=O)[C@H]1CC[C@H]2CC[C@](CN)(NO)C[C@@H]2C1", "relative_enthalpy_kcal_per_mol": 3.2}
{"isomer": "COC(=O)[C@H]1CC[C@H]2CC[C@](CN)(NO)C[C@H]2C1", "relative_enthalpy_kcal_per_mol": 4.2}

**C17H28N2O2S2 (±0.3 kcal/mol)**

{"isomer": "O=C(N[C@H]1CC[C@@H]2OCC[C@H]2C1)N[C@H]1CC[C@H]2[C@H](S)CC[C@@H]2S1", "relative_enthalpy_kcal_per_mol": 2.3}
{"isomer": "O=C(N[C@H]1CC[C@H]2OCC[C@@H]2C1)N[C@@H]1CC[C@@H]2[C@@H](CC[C@H]2S)S1", "relative_enthalpy_kcal_per_mol": 5.2}
{"isomer": "O=C(N[C@H]1CC[C@H]2OCC[C@H]2C1)N[C@@H]1CC[C@H]2[C@H](S)CC[C@@H]2S1", "relative_enthalpy_kcal_per_mol": 0.0}
{"isomer": "O=C(N[C@H]1CC[C@@H]2OCC[C@H]2C1)N[C@H]1CC[C@@H]2[C@@H](S)CC[C@@H]2S1", "relative_enthalpy_kcal_per_mol": 1.8}

**C11H18F3NO4S3 (±0.3 kcal/mol)**

{"isomer": "CS(=O)(=O)[C@H]1C[C@H]2[C@H](S(=O)(=O)CC(F)(F)F)[C@@H](N)CC[C@H]2S1", "relative_enthalpy_kcal_per_mol": 1.1}
{"isomer": "CS(=O)(=O)[C@H]1C[C@H]2[C@H](S(=O)(=O)CC(F)(F)F)[C@H](N)CC[C@H]2S1", "relative_enthalpy_kcal_per_mol": 1.3}
{"isomer": "CS(=O)(=O)[C@H]1C[C@H]2[C@H](S(=O)(=O)CC(F)(F)F)[C@H](N)CC[C@@H]2S1", "relative_enthalpy_kcal_per_mol": 2.4}
{"isomer": "CS(=O)(=O)[C@H]1C[C@H]2[C@@H](S(=O)(=O)CC(F)(F)F)[C@H](N)CC[C@H]2S1", "relative_enthalpy_kcal_per_mol": 0.0}

**C6H6N2O3 (±0.5 kcal/mol)**

{"isomer": "COC(=O)c1ccc(O)nn1", "relative_enthalpy_kcal_per_mol": 3.1}
{"isomer": "O=C(O)c1ccc(CO)nn1", "relative_enthalpy_kcal_per_mol": 0.0}

**C6H11NO3 (±0.5 kcal/mol)**

{"isomer": "CC(C)C[C@H](N=O)C(=O)O", "relative_enthalpy_kcal_per_mol": 0.0}
{"isomer": "COCC[C@H](N=O)[C@@H]1CO1", "relative_enthalpy_kcal_per_mol": 56.4}
{"isomer": "CC(=O)C[C@H](CCO)N=O", "relative_enthalpy_kcal_per_mol": 16.2}

**C7H15BO2Si (±0.2 kcal/mol)**

{"isomer": "C=C[C@H]([SiH3])C[C@@H](C=C)B(O)O", "relative_enthalpy_kcal_per_mol": 1.1}
{"isomer": "C=C[C@H]([SiH3])C[C@H](C=C)B(O)O", "relative_enthalpy_kcal_per_mol": 0.0}